## Enthalpies of isomers (computed, gas phase, 298.15 K)

### C15H20FN3O4S (±0.3 kcal/mol)

isomer: enthalpy above the lowest of these (kcal/mol)
- CCOC(=O)N(C(=O)[C@@]1(F)CCCO1)[C@H](N)c1ccc(SC)cn1: 0.3
- CCOC(=O)N(C(=O)[C@@]1(F)CCCO1)[C@@H](N)c1ccc(SC)cn1: 0.0

### C4H7O5P (±0.2 kcal/mol)

- O=P(O)(O)O/C=C/[C@@H]1CO1: 3.8
- O=P(O)(O)O/C=C\[C@@H]1CO1: 0.0

### C8H13F3O3 (±0.6 kcal/mol)

- C[C@@H](CC(F)(F)F)OC(=O)CCCO: 0.8
- C=C(C)C(COC(F)(F)F)(OC)OC: 42.4
- CC(C)(C)COC(=O)[C@@H](O)C(F)(F)F: 2.5
- C=CCC(COC(F)(F)F)(OC)OC: 44.0
- COCC[C@@H](C)OC(=O)CC(F)(F)F: 12.5
- CO[C@@H](CCC(F)(F)F)COC(C)=O: 9.5
- CC(C)(C)CC(=O)OCOC(F)(F)F: 0.0
- C=CCCC(OC)(OC)OC(F)(F)F: 38.2
- CCC[C@@H](C)OC(=O)COC(F)(F)F: 4.7
- COC(COC(F)(F)F)(OC)C1CC1: 49.6
- COC(CCC(C)=O)(OC)C(F)(F)F: 29.2
- CC(C)(C)[C@@H](O)C(=O)OCC(F)(F)F: 3.0